Computed acidities (isolated molecules, 298.15 K, ±2 kJ/mol)

NC1CC(C2CC2)OC1=O

ion formed,atom,deprotonation enthalpy (kJ/mol)
N[C-]1CC(C2CC2)OC1=O,C,1540.7
[NH-]C1CC(C2CC2)OC1=O,N,1587.9

NC1CC(C=O)C(=O)O1

ion formed,atom,deprotonation enthalpy (kJ/mol)
NC1C[C-](C=O)C(=O)O1,C,1400.2

NC1CC(C=O)OC1=O

ion formed,atom,deprotonation enthalpy (kJ/mol)
NC1C[C-](C=O)OC1=O,C,1473.3
N[C-]1CC(C=O)OC1=O,C,1504.8